**Reaction enthalpies from bond strengths, calculated (gas phase, 298.15 K, bond dissociation enthalpies in kJ/mol, ±1.9 kJ/mol)**

FC(F)C=CCl + chlorine, ClCl → hydrogen chloride, Cl + FC(F)(Cl)C=CCl: ΔH -121 kJ/mol
  broken: H-C in FC(F)C=CCl 376, Cl-Cl in chlorine, ClCl 242
  formed: H-Cl in hydrogen chloride, Cl 431, C-Cl in FC(F)(Cl)C=CCl 308

methylcyclohexane, CC1CCCCC1 + ammonia, N → methylamine, CN + cyclohexane, C1CCCCC1: ΔH 57 kJ/mol
  broken: C-C in methylcyclohexane, CC1CCCCC1 374, N-H in ammonia, N 449
  formed: C-N in methylamine, CN 352, C-H in cyclohexane, C1CCCCC1 414

O=C(O)OCCl + hydrogen, [H][H] → O=C(O)O + chloromethane, CCl: ΔH -81 kJ/mol
  broken: O-C in O=C(O)OCCl 361, H-H in hydrogen, [H][H] 435
  formed: O-H in O=C(O)O 462, C-H in chloromethane, CCl 415

N#CC(=O)C(=O)[SiH3] + chlorine, ClCl → N#CC(=O)Cl + O=C([SiH3])Cl: ΔH -150 kJ/mol
  broken: C-C in N#CC(=O)C(=O)[SiH3] 273, Cl-Cl in chlorine, ClCl 242
  formed: C-Cl in N#CC(=O)Cl 335, C-Cl in O=C([SiH3])Cl 330